Binding of pairs of molecules (computed, gas phase, best geometry found, against the relaxed molecules far apart, ±0.004 eV):

pair	interaction energy (eV)
c1cnc[nH]1 with [SiH4]	-0.132
O=CC(=O)Cl with C#C	-0.148
CC(C)[C@@H](O)S with CBr	-0.170
CN(C)C with C1CO1	-0.180
CC(=O)SCS with CSC	-0.187
CC[C@@H](C)Br with ClC(Cl)Cl	-0.200
C1CCOC1 with C=CC=O	-0.210
CC(=O)/C=C/F with CN	-0.216
N/C=C/C(=O)O with Clc1ccccc1	-0.243
N#CCC(=O)Br with c1ccoc1	-0.267
N/C=C/C=C/O with CN	-0.417
[C-]#N with O	-0.686